Conformers of OCCC#CCCl (calculated, isolated molecules, atoms numbered as in the SMILES, hydrogens last, from a machine-learned potential, ±0.004 eV)

conformer: shape | relative energy (eV)
- 1: H8-O1-C2-C3 60°; O1-C2-C3-C4 -60° | 0.000
- 2: H8-O1-C2-C3 -180°; O1-C2-C3-C4 180° | 0.053
- 3: H8-O1-C2-C3 -171°; O1-C2-C3-C4 67° | 0.089
- 4: H8-O1-C2-C3 63°; O1-C2-C3-C4 61° | 0.102